Tautomeric equilibria, calculated (isolated molecules, 298.15 K, machine-learned potential, ±0.7 kcal/mol):

{"tautomer_a": "C=C(O)OCC(O)=Nc1cccc(C2CC2)c1", "tautomer_b": "CC(=O)OCC(=O)Nc1cccc(C2CC2)c1", "delta_h_a_to_b_kcal_per_mol": -38.5, "delta_g_a_to_b_kcal_per_mol": -39.2}
{"tautomer_a": "CC(=O)OC=C(O)Nc1cccc(C2CC2)c1", "tautomer_b": "CC(=O)OCC(=O)Nc1cccc(C2CC2)c1", "delta_h_a_to_b_kcal_per_mol": -25.3, "delta_g_a_to_b_kcal_per_mol": -24.7}
{"tautomer_a": "CC(=O)OCC(O)=Nc1cccc(C2CC2)c1", "tautomer_b": "CC(=O)OCC(=O)Nc1cccc(C2CC2)c1", "delta_h_a_to_b_kcal_per_mol": -12.1, "delta_g_a_to_b_kcal_per_mol": -12.0}
{"tautomer_a": "C=C(O)OCC(=O)Nc1cccc(C2CC2)c1", "tautomer_b": "CC(=O)OCC(=O)Nc1cccc(C2CC2)c1", "delta_h_a_to_b_kcal_per_mol": -25.7, "delta_g_a_to_b_kcal_per_mol": -25.8}